**Isomers, calculated (gas phase, 298.15 K, ±1.3 kJ/mol)**

C13H22ClF2NO3:

{"isomer": "COC(=O)[C@H]1C[C@@H](Cl)C[C@@](OCCC(F)F)(N(C)C)C1", "enthalpy_above_the_lowest_of_these_kj_per_mol": 9}
{"isomer": "COC(=O)[C@H]1C[C@H](Cl)C[C@@](OCCC(F)F)(N(C)C)C1", "enthalpy_above_the_lowest_of_these_kj_per_mol": 8}
{"isomer": "COC(=O)[C@H]1C[C@@H](Cl)C[C@](OCCC(F)F)(N(C)C)C1", "enthalpy_above_the_lowest_of_these_kj_per_mol": 4}
{"isomer": "COC(=O)[C@H]1C[C@H](Cl)C[C@](OCCC(F)F)(N(C)C)C1", "enthalpy_above_the_lowest_of_these_kj_per_mol": 0}

C13H8F2N4O4S:

{"isomer": "O=C(O)/C(=N\\c1ncsn1)c1cc2c(cc1[N+](=O)[O-])C[C@H]2C(F)F", "enthalpy_above_the_lowest_of_these_kj_per_mol": 15}
{"isomer": "O=C(O)/C(=N/c1ncsn1)c1cc2c(cc1[N+](=O)[O-])C[C@H]2C(F)F", "enthalpy_above_the_lowest_of_these_kj_per_mol": 0}

C3H8BNO3S:

{"isomer": "C[S@](=O)C/N=C/B(O)O", "enthalpy_above_the_lowest_of_these_kj_per_mol": 2}
{"isomer": "C[S@](=O)C/N=C\\B(O)O", "enthalpy_above_the_lowest_of_these_kj_per_mol": 0}